Bond dissociation enthalpy by substituent (computed, isolated molecules, 298.15 K, from a machine-learned potential, ±0.5 kcal/mol)

substituent: molecule, product, bond dissociation enthalpy (kcal/mol)
- H: CSC(=O)CS, C[S] + O=[C]CS, 74.8
- fluoromethyl: O=C(CS)SCCF, O=[C]CS + FCC[S], 75.4
- methoxymethyl: COCCSC(=O)CS, COCC[S] + O=[C]CS, 75.7
- ethyl: CCCSC(=O)CS, CCC[S] + O=[C]CS, 75.9
- hydroxy: O=C(CS)SCO, O=[C]CS + OC[S], 76.1
- carboxymethyl: O=C(O)CCSC(=O)CS, O=C(O)CC[S] + O=[C]CS, 76.2
- 2-thienyl: O=C(CS)SCc1cccs1, O=[C]CS + [S]Cc1cccs1, 76.7